Vibrations, calculated (gas phase, harmonic)

O=C(O)C[C@@H]1CC[C@@H]1S, C6H10O2S:

Harmonic vibrations (cm^-1): 35, 66, 109, 161, 213, 282, 318, 334, 366, 474, 548, 628, 655, 677, 690, 784, 853, 892, 902, 907, 959, 991, 1028, 1079, 1110, 1158, 1170, 1198, 1221, 1244, 1268, 1272, 1291, 1299, 1313, 1381, 1430, 1458, 1484, 1504, 1807, 2697, 3049, 3057, 3067, 3071, 3096, 3120, 3129, 3136, 3769
Zero-point energy: 96.9 kcal/mol
Entropy at 298.15 K (vibrations below 60 cm^-1 counted as 60): 404.3 J/(mol K)
Rotational constants (GHz): 2.232, 0.940, 0.784

O/N=C/[C@@]1(Cl)CCCCSCC1, C8H14ClNOS:

Harmonic vibrations (cm^-1): 52, 89, 116, 149, 177, 206, 217, 228, 251, 294, 326, 354, 379, 410, 413, 436, 466, 486, 612, 648, 687, 707, 752, 801, 822, 894, 924, 946, 958, 974, 997, 1027, 1060, 1071, 1101, 1141, 1168, 1178, 1207, 1236, 1272, 1290, 1296, 1300, 1319, 1331, 1345, 1385, 1398, 1403, 1440, 1463, 1470, 1480, 1490, 1508, 1513, 1695, 3023, 3053, 3058, 3060, 3064, 3070, 3078, 3100, 3107, 3109, 3116, 3117, 3125, 3841
Zero-point energy: 136.2 kcal/mol
Entropy at 298.15 K (vibrations below 60 cm^-1 counted as 60): 462.0 J/(mol K)
Rotational constants (GHz): 0.983, 0.457, 0.415

CSc1cccc(CCl)c1, C8H9ClS:

Harmonic vibrations (cm^-1): 24, 40, 105, 173, 186, 247, 262, 288, 385, 428, 441, 520, 593, 690, 704, 732, 751, 801, 886, 896, 910, 934, 976, 989, 989, 1014, 1112, 1126, 1171, 1195, 1248, 1299, 1312, 1344, 1361, 1457, 1478, 1495, 1497, 1519, 1623, 1646, 3047, 3098, 3137, 3150, 3161, 3167, 3182, 3198, 3216
Zero-point energy: 93.2 kcal/mol
Entropy at 298.15 K (vibrations below 60 cm^-1 counted as 60): 421.3 J/(mol K)
Rotational constants (GHz): 2.074, 0.479, 0.414

CC(C)[C@@H]1CC[C@@]1(NN)C(C)C, C10H22N2:

Harmonic vibrations (cm^-1): 61, 90, 108, 146, 167, 192, 217, 225, 242, 254, 258, 278, 292, 301, 334, 355, 396, 424, 432, 466, 508, 604, 621, 714, 764, 793, 890, 902, 908, 930, 937, 944, 959, 966, 972, 985, 995, 1006, 1062, 1091, 1133, 1144, 1167, 1170, 1195, 1208, 1218, 1241, 1242, 1258, 1272, 1303, 1316, 1320, 1353, 1369, 1376, 1401, 1404, 1408, 1419, 1422, 1482, 1493, 1495, 1497, 1498, 1505, 1510, 1512, 1517, 1519, 1525, 1685, 3011, 3017, 3024, 3026, 3031, 3033, 3044, 3052, 3067, 3092, 3099, 3099, 3104, 3107, 3111, 3114, 3116, 3129, 3130, 3484, 3534, 3574
Zero-point energy: 197.8 kcal/mol
Entropy at 298.15 K (vibrations below 60 cm^-1 counted as 60): 480.3 J/(mol K)
Rotational constants (GHz): 1.223, 0.680, 0.661

CC(C)[C@@H]1CC[C@]1(NN)C(C)C, C10H22N2:

Harmonic vibrations (cm^-1): 93, 98, 118, 136, 154, 220, 225, 239, 244, 266, 271, 276, 300, 325, 343, 347, 385, 424, 446, 449, 492, 606, 632, 700, 802, 806, 893, 906, 929, 934, 936, 948, 952, 968, 974, 976, 1006, 1021, 1097, 1100, 1126, 1137, 1166, 1180, 1199, 1204, 1208, 1230, 1258, 1270, 1276, 1298, 1315, 1329, 1352, 1361, 1380, 1401, 1404, 1414, 1422, 1424, 1483, 1493, 1495, 1498, 1502, 1510, 1511, 1514, 1518, 1518, 1530, 1678, 2978, 2997, 3024, 3027, 3040, 3042, 3047, 3053, 3075, 3093, 3101, 3104, 3109, 3110, 3112, 3127, 3128, 3131, 3134, 3422, 3522, 3561
Zero-point energy: 198.1 kcal/mol
Entropy at 298.15 K (vibrations below 60 cm^-1 counted as 60): 473.4 J/(mol K)
Rotational constants (GHz): 1.135, 0.705, 0.687

CC[C@@H]1CC[C@@]23CN[C@@H]2O[C@@H](C[C@@]2(F)COc4nnoc42)[C@@H]3O1, C15H20FN3O4:

Harmonic vibrations (cm^-1): 23, 41, 45, 67, 91, 95, 119, 129, 150, 165, 177, 196, 208, 242, 261, 304, 310, 349, 357, 366, 392, 426, 435, 449, 470, 488, 494, 520, 559, 588, 601, 630, 634, 660, 701, 731, 742, 750, 763, 780, 837, 853, 887, 904, 918, 938, 950, 959, 969, 977, 984, 995, 1002, 1025, 1038, 1048, 1066, 1075, 1094, 1114, 1126, 1139, 1145, 1156, 1158, 1181, 1195, 1206, 1214, 1226, 1245, 1246, 1261, 1284, 1292, 1294, 1314, 1318, 1325, 1338, 1341, 1349, 1363, 1368, 1378, 1380, 1390, 1400, 1406, 1410, 1418, 1425, 1458, 1469, 1478, 1481, 1488, 1500, 1505, 1507, 1516, 1533, 1684, 2942, 2958, 3031, 3033, 3038, 3040, 3042, 3046, 3052, 3078, 3086, 3089, 3092, 3105, 3114, 3115, 3115, 3135, 3187, 3553
Zero-point energy: 221.4 kcal/mol
Entropy at 298.15 K (vibrations below 60 cm^-1 counted as 60): 602.5 J/(mol K)
Rotational constants (GHz): 0.476, 0.144, 0.119